**Computed torsional profiles of C=C[C@@H]1C(=O)NC(=O)[C@@H]1C(=C)C (gas phase, the rest relaxed at each angle, atoms numbered as in the SMILES, hydrogens last, machine-learned potential, ±0.4 kJ/mol)**

C1-C2-C3-C4 angle (degrees),torsional energy (kJ/mol)
0,0.7
30,6.9
60,17.5
90,17.7
120,9.1
150,2.1
180,2.3
210,2.6
240,0.0
270,1.9
300,3.1
330,1.6